Conformers of C[S@@](=O)[C@H](Br)CCOC(F)(F)F, computed (isolated molecules, atoms numbered as in the SMILES, hydrogens last, ±0.1 kcal/mol)

{"conformer": "1", "shape": "C1-S2-C4-Br5 -55°; S2-C4-C6-C7 -174°; C4-C6-C7-O8 58°; C6-C7-O8-C9 -180°; C7-O8-C9-F10 59°", "relative_energy_kcal_per_mol": 0.00}
{"conformer": "2", "shape": "C1-S2-C4-Br5 70°; S2-C4-C6-C7 -164°; C4-C6-C7-O8 57°; C6-C7-O8-C9 103°; C7-O8-C9-F10 66°", "relative_energy_kcal_per_mol": 0.88}
{"conformer": "3", "shape": "C1-S2-C4-Br5 71°; S2-C4-C6-C7 -164°; C4-C6-C7-O8 174°; C6-C7-O8-C9 101°; C7-O8-C9-F10 -57°", "relative_energy_kcal_per_mol": 1.41}
{"conformer": "4", "shape": "C1-S2-C4-Br5 69°; S2-C4-C6-C7 -147°; C4-C6-C7-O8 -66°; C6-C7-O8-C9 179°; C7-O8-C9-F10 -61°", "relative_energy_kcal_per_mol": 1.64}
{"conformer": "5", "shape": "C1-S2-C4-Br5 75°; S2-C4-C6-C7 -61°; C4-C6-C7-O8 -172°; C6-C7-O8-C9 -103°; C7-O8-C9-F10 -66°", "relative_energy_kcal_per_mol": 1.73}